# Conformers (calculated, gas phase, atoms numbered as in the SMILES, hydrogens last, from a machine-learned potential, ±0.4 kJ/mol)

## Cl[C@H]1CCSCN[C@H]1Cl

conformer: shape | energy above the lowest (kJ/mol)
- 1: differs in other angles | 0.0
- 2: differs in other angles | 14.2
- 3: differs in other angles | 17.4
- 4: differs in other angles | 23.8
- 5: differs in other angles | 31.1

## Cl[C@H]1CCc2cn[nH]c2O1

- 1: differs in other angles | 0.0
- 2: differs in other angles | 10.8

## Cl[C@H]1CN[C@H](C#Cn2ccnn2)C1

- 1: differs in other angles | 0.0
- 2: differs in other angles | 0.9
- 3: differs in other angles | 2.2
- 4: differs in other angles | 5.3

## Cl[C@H]1CN[C@]2(CCOC#CC3CCCC3)CCCC[C@H]12

- 1: N4-C5-C6-C7 -66°; C5-C6-C7-O8 -83°; C6-C7-O8-C9 -65°; N4 on C5 equatorial; C6 on C5 axial; C2 on C20 axial | 0.0
- 2: N4-C5-C6-C7 -65°; C5-C6-C7-O8 168°; C6-C7-O8-C9 -72°; N4 on C5 equatorial; C6 on C5 axial; C2 on C20 axial | 2.4
- 3: N4-C5-C6-C7 79°; C5-C6-C7-O8 -61°; C6-C7-O8-C9 179°; N4 on C5 equatorial; C6 on C5 axial; C2 on C20 axial; hydrogen bond N4-H···O8 2.17 Å | 2.6
- 4: N4-C5-C6-C7 88°; C5-C6-C7-O8 -57°; C6-C7-O8-C9 -61°; N4 on C5 equatorial; C6 on C5 axial; C2 on C20 axial | 3.4
- 5: N4-C5-C6-C7 -77°; C5-C6-C7-O8 59°; C6-C7-O8-C9 -174°; N4 on C5 axial; C6 on C5 equatorial; C2 on C20 equatorial; hydrogen bond N4-H···O8 2.21 Å | 5.2

## Cl[C@H]1CN[C@]2(Cl)NS[C@@H]([C@H](Cc3ccncc3)c3ccccn3)[C@H]12

- 1: S8-C9-C10-C11 -62°; C9-C10-C11-C12 176°; C10-C11-C12-C13 -80°; C9-C10-C18-C19 -120° | 0.0
- 2: S8-C9-C10-C11 -167°; C9-C10-C11-C12 70°; C10-C11-C12-C13 -111°; C9-C10-C18-C19 -92° | 2.5
- 3: S8-C9-C10-C11 -58°; C9-C10-C11-C12 -59°; C10-C11-C12-C13 -86°; C9-C10-C18-C19 -148° | 9.3
- 4: S8-C9-C10-C11 54°; C9-C10-C11-C12 173°; C10-C11-C12-C13 -77°; C9-C10-C18-C19 -122° | 15.6
- 5: S8-C9-C10-C11 -179°; C9-C10-C11-C12 -99°; C10-C11-C12-C13 -79°; C9-C10-C18-C19 -138°; hydrogen bond N7-H···N23 2.26 Å | 26.1

## Cl[C@H]1CN[C@@]2(Cl)NS[C@H]([C@H](Cc3ccncc3)c3ccccn3)[C@@H]12

- 1: S8-C9-C10-C11 176°; C9-C10-C11-C12 175°; C10-C11-C12-C13 98°; C9-C10-C18-C19 -113° | 0.0
- 2: S8-C9-C10-C11 178°; C9-C10-C11-C12 178°; C10-C11-C12-C13 99°; C9-C10-C18-C19 -127° | 5.5
- 3: S8-C9-C10-C11 -68°; C9-C10-C11-C12 74°; C10-C11-C12-C13 -133°; C9-C10-C18-C19 -90° | 6.6
- 4: S8-C9-C10-C11 174°; C9-C10-C11-C12 174°; C10-C11-C12-C13 -80°; C9-C10-C18-C19 -129° | 7.1
- 5: S8-C9-C10-C11 -55°; C9-C10-C11-C12 91°; C10-C11-C12-C13 -122°; C9-C10-C18-C19 -86° | 9.1